**Heats of reaction (computed, gas phase, 298.15 K, from a machine-learned potential, ±2 kJ/mol)**

reaction: type, reaction enthalpy (kJ/mol)
C=CCC(N)CCl + BrBr = NC(CCl)CC(Br)CBr: addition of bromine to the C=C bond, -122
C=CCC(N)CCl + Br = NC(CCl)CCCBr: addition of hydrogen bromide to the C=C bond, -69
C=CCC(N)CCl + C = C=CC + CC(N)CCl: exchange of groups with methane, 12
C=CCC(N)CCl = C=CCC(=C)N + Cl: loss of hydrogen chloride, 39
C=C(O)CN + Cl = NCC(O)CCl: addition of hydrogen chloride to the C=C bond, -42
C=C(O)CN + C=CC=C = NCC1(O)CC=CCC1: Diels-Alder reaction with 1,3-butadiene, -156
C=C(O)CN + Br = NCC(O)CBr: addition of hydrogen bromide to the C=C bond, -52
C=C(O)CN + ClCl = C=C(O)C(N)Cl + Cl: chlorination of a saturated carbon, -134